## Electron affinities of radicals (calculated, gas phase, 298.15 K, machine-learned potential, ±1.9 kJ/mol)

radical	anion	electron affinity (kJ/mol)
[O]N1CC(Cl)CC1=O	O=C1CC(Cl)CN1[O-]	188
O=C1CC(Cl)CN1[S]	O=C1CC(Cl)CN1[S-]	226